One bond to hydrogen stretched or pressed: calculated positions (Å) and forces (eV/Å, ±0.009); atoms in the order of the SMILES, hydrogens last

molecule	bond	relaxed length (Å)	length (Å)	force on H, away from its neighbour (eV/Å)	energy above the relaxed shape (eV)
C=C[C@H](N/C=C\COC)C(C)(C)C	C12–H29	1.091	1.004	3.673	0.146
CC(C)c1cccnc1B(O)O	C1–H13	1.090	1.308	-3.946	0.529
C=C(/C=C\CC(=O)O)C(=O)OC	C1–H13	1.080	0.994	3.920	0.156
Cc1ccc([C@H](Cl)CN)cc1	C8–H19	1.093	1.311	-3.862	0.518
C[Si](C)(C)/C=N/O	C4–H14	1.090	0.959	6.432	0.372
C#C[C@](O)(C#N)Cc1ccc(OC)cc1	O4–H17	0.965	1.157	-4.956	0.595

C=C[C@H](N/C=C\COC)C(C)(C)C

atom x y z Fx Fy Fz
C1 -2.204 -0.854 -0.881 -0.035 0.002 0.010
C2 -1.071 -1.041 -1.557 0.012 0.016 -0.002
C3 0.316 -0.873 -0.984 0.001 -0.013 -0.007
N4 0.311 -0.618 0.444 0.016 -0.025 0.011
C5 0.070 -1.672 1.304 0.009 0.012 -0.019
C6 -0.355 -1.553 2.571 -0.012 0.004 0.013
C7 -0.646 -0.233 3.207 -0.006 -0.030 0.006
O8 -1.495 0.544 2.364 -0.010 0.003 -0.012
C9 -1.744 1.814 2.920 -0.007 0.016 0.005
C10 1.153 0.205 -1.721 0.070 0.006 0.018
C11 1.123 -0.051 -3.228 0.021 0.005 0.001
C12 0.603 1.601 -1.437 3.337 -0.212 0.816
C13 2.599 0.117 -1.240 0.004 -0.057 -0.012
H14 -2.213 -0.567 0.162 0.002 0.003 -0.010
H15 -3.160 -1.002 -1.365 0.019 0.003 0.007
H16 -1.124 -1.351 -2.594 0.001 -0.008 -0.005
H17 0.848 -1.821 -1.130 -0.004 0.012 0.004
H18 -0.204 0.210 0.708 -0.006 0.014 0.008
H19 0.284 -2.651 0.893 0.000 -0.005 0.002
H20 -0.476 -2.448 3.162 0.002 -0.004 0.002
H21 0.280 0.334 3.377 0.011 0.012 0.003
H22 -1.131 -0.371 4.178 0.008 0.004 -0.005
H23 -2.246 1.727 3.889 0.005 -0.002 -0.010
H24 -0.815 2.376 3.057 -0.003 -0.002 0.001
H25 -2.390 2.351 2.230 0.006 -0.002 0.009
H26 0.140 0.144 -3.655 -0.003 0.001 -0.003
H27 1.400 -1.082 -3.458 -0.008 0.000 -0.002
H28 1.838 0.605 -3.726 -0.006 -0.003 0.008
H29 -0.370 1.664 -1.676 -3.561 0.216 -0.876
H30 0.723 1.870 -0.387 0.065 0.004 0.010
H31 1.145 2.339 -2.029 0.072 -0.001 0.027
H32 3.031 -0.855 -1.491 0.000 0.016 0.005
H33 2.660 0.248 -0.161 -0.002 0.007 0.000
H34 3.203 0.887 -1.722 0.005 0.009 0.000

CC(C)c1cccnc1B(O)O

atom x y z Fx Fy Fz
C1 -0.948 -2.313 0.738 -2.642 -0.847 1.874
C2 -0.964 -0.804 0.525 -0.238 -0.030 0.126
C3 -2.178 -0.403 -0.317 -0.014 0.001 0.025
C4 0.300 -0.277 -0.118 0.051 -0.028 -0.018
C5 1.063 -1.079 -0.968 0.005 -0.026 -0.014
C6 2.197 -0.570 -1.580 -0.027 0.010 0.037
C7 2.552 0.747 -1.322 0.015 0.020 -0.015
N8 1.845 1.533 -0.516 -0.003 -0.014 0.002
C9 0.732 1.046 0.081 0.001 -0.016 0.001
B10 0.062 2.164 0.983 -0.013 -0.003 -0.004
O11 0.677 3.370 1.035 0.008 0.003 -0.003
O12 -1.089 1.961 1.683 0.006 0.008 0.001
H13 -1.979 -2.664 1.462 3.115 1.026 -2.195
H14 -0.045 -2.640 1.254 -0.145 -0.046 0.127
H15 -1.019 -2.856 -0.205 -0.162 -0.057 0.103
H16 -1.062 -0.324 1.496 0.009 -0.003 -0.012
H17 -3.098 -0.761 0.148 0.038 0.005 -0.002
H18 -2.107 -0.840 -1.314 -0.004 -0.005 -0.017
H19 -2.246 0.678 -0.416 0.005 0.010 -0.011
H20 0.775 -2.106 -1.148 0.007 0.015 -0.006
H21 2.800 -1.178 -2.238 0.009 -0.015 -0.016
H22 3.433 1.186 -1.774 -0.015 -0.007 0.009
H23 1.462 3.314 0.470 -0.004 0.005 0.005
H24 -1.338 2.756 2.160 0.000 -0.005 0.004

C=C(/C=C\CC(=O)O)C(=O)OC

atom x y z Fx Fy Fz
C1 0.556 1.353 -0.989 -2.743 -0.683 2.491
C2 0.757 0.479 0.006 -0.107 0.008 0.057
C3 -0.252 0.152 1.026 0.060 -0.008 0.006
C4 -1.528 -0.165 0.786 -0.014 0.005 0.003
C5 -2.162 -0.327 -0.559 -0.021 -0.016 -0.022
C6 -3.008 0.854 -0.967 0.026 0.003 0.013
O7 -2.794 2.003 -0.684 -0.004 -0.004 -0.004
O8 -4.043 0.480 -1.745 -0.018 0.019 -0.010
C9 2.107 -0.157 0.095 -0.042 -0.004 0.024
O10 2.986 -0.032 -0.719 0.015 0.014 -0.028
O11 2.232 -0.897 1.209 0.017 -0.005 -0.010
C12 3.506 -1.534 1.351 -0.028 -0.023 0.011
H13 1.285 1.527 -1.642 2.858 0.709 -2.588
H14 -0.376 1.894 -1.070 -0.020 -0.027 0.042
H15 0.090 0.150 2.053 -0.008 -0.001 0.003
H16 -2.168 -0.360 1.637 -0.005 0.002 0.005
H17 -2.785 -1.219 -0.588 0.007 0.015 0.000
H18 -1.400 -0.433 -1.335 -0.007 -0.002 0.007
H19 -4.499 1.294 -1.998 0.010 -0.023 0.004
H20 4.300 -0.793 1.362 0.017 0.024 0.003
H21 3.675 -2.223 0.529 0.001 0.001 -0.001
H22 3.460 -2.064 2.295 0.006 -0.003 -0.003

Cc1ccc([C@H](Cl)CN)cc1

atom x y z Fx Fy Fz
C1 -2.140 1.673 -2.768 0.002 -0.013 0.018
C2 -1.416 0.983 -1.646 -0.006 -0.001 -0.002
C3 -1.410 -0.405 -1.541 -0.014 -0.010 -0.029
C4 -0.766 -1.039 -0.483 0.004 0.048 0.026
C5 -0.109 -0.297 0.493 -0.021 -0.004 -0.001
C6 0.651 -1.003 1.576 0.094 -0.131 -0.244
Cl7 0.170 -0.397 3.206 0.043 0.021 0.000
C8 2.165 -0.846 1.418 0.767 -1.165 -2.898
N9 2.990 -1.557 2.372 -0.023 -0.034 -0.263
C10 -0.111 1.095 0.394 0.016 -0.019 0.016
C11 -0.757 1.721 -0.661 -0.014 0.010 -0.014
H12 -1.594 2.553 -3.104 0.001 0.003 -0.002
H13 -2.271 1.006 -3.618 0.000 0.005 0.002
H14 -3.129 2.000 -2.446 0.006 0.001 -0.003
H15 -1.914 -0.999 -2.293 0.008 0.011 0.016
H16 -0.778 -2.118 -0.416 0.007 -0.028 -0.005
H17 0.390 -2.061 1.584 0.003 0.027 0.005
H18 2.406 0.216 1.462 0.066 -0.028 -0.172
H19 2.464 -1.258 0.210 -0.905 1.237 3.545
H20 2.753 -1.273 3.314 -0.025 0.054 0.013
H21 2.826 -2.554 2.314 -0.003 0.011 -0.001
H22 0.382 1.687 1.153 -0.008 0.001 -0.001
H23 -0.751 2.802 -0.722 0.004 0.005 -0.005

C[Si](C)(C)/C=N/O

atom x y z Fx Fy Fz
C1 1.866 -0.295 -0.896 0.014 0.027 -0.017
Si2 0.157 -0.348 -0.149 0.076 -0.039 -0.054
C3 0.209 -0.957 1.607 0.007 0.008 0.000
C4 -0.958 -1.412 -1.201 5.677 0.132 -2.320
C5 -0.538 1.395 -0.164 -0.009 0.009 0.016
N6 -0.868 1.928 0.950 -0.009 0.014 -0.013
O7 -1.376 3.227 0.766 0.012 -0.021 0.007
H8 1.846 0.124 -1.903 -0.004 -0.010 0.019
H9 2.288 -1.298 -0.963 -0.004 -0.003 0.004
H10 2.541 0.314 -0.294 0.004 0.002 0.002
H11 0.624 -1.965 1.652 -0.006 0.001 -0.003
H12 0.828 -0.305 2.224 -0.009 -0.005 0.000
H13 -0.789 -0.977 2.043 0.001 -0.001 0.007
H14 -1.846 -1.440 -0.841 -5.956 -0.170 2.422
H15 -1.020 -1.034 -2.222 0.105 0.000 -0.023
H16 -0.583 -2.436 -1.247 0.102 0.042 -0.041
H17 -0.680 1.980 -1.076 0.000 0.005 -0.003
H18 -1.579 3.500 1.664 -0.002 0.008 -0.003

C#C[C@](O)(C#N)Cc1ccc(OC)cc1

atom x y z Fx Fy Fz
C1 -3.514 0.453 3.880 -0.061 0.024 0.080
C2 -2.830 0.117 2.949 0.018 -0.019 -0.122
C3 -1.956 -0.244 1.829 0.134 -0.065 -0.215
O4 -2.773 -0.562 0.725 2.663 -0.590 -3.818
C5 -1.144 -1.430 2.218 0.009 0.012 0.016
N6 -0.474 -2.332 2.492 0.002 -0.004 -0.006
C7 -1.003 0.935 1.510 0.041 0.018 0.014
C8 -0.163 0.671 0.295 -0.024 -0.020 0.040
C9 1.058 0.012 0.391 0.033 -0.018 0.022
C10 1.821 -0.275 -0.739 -0.021 0.011 0.023
C11 1.353 0.100 -1.996 0.032 -0.013 -0.021
O12 2.011 -0.132 -3.160 -0.015 0.014 0.026
C13 3.262 -0.789 -3.072 0.013 -0.017 0.003
C14 0.132 0.764 -2.111 -0.007 0.002 -0.087
C15 -0.613 1.044 -0.978 -0.038 0.003 0.031
H16 -4.128 0.734 4.699 0.011 -0.004 -0.017
H17 -2.077 -0.689 -0.191 -2.799 0.636 4.047
H18 -0.384 1.116 2.388 0.020 0.014 0.007
H19 -1.641 1.804 1.358 -0.013 0.002 -0.004
H20 1.427 -0.294 1.362 -0.013 0.013 -0.034
H21 2.763 -0.786 -0.623 0.006 -0.008 -0.003
H22 3.155 -1.785 -2.638 -0.004 0.018 -0.010
H23 3.971 -0.208 -2.481 -0.007 -0.002 -0.004
H24 3.624 -0.875 -4.091 0.002 -0.004 0.003
H25 -0.210 1.057 -3.094 0.009 -0.008 0.022
H26 -1.553 1.572 -1.077 0.010 0.005 0.002